Calculated electron affinities of radicals (isolated molecules, 298.15 K, ±0.5 kcal/mol)

radical: anion, electron affinity (kcal/mol)
CC1CCN([O])C1: CC1CCN([O-])C1, 10.7
CC1CC[N]C1: CC1CC[N-]C1, 14.9
CCC1CCN(C([O])=O)C1: CCC1CCN(C(=O)[O-])C1, 74.1
[CH2]C(=O)N1CCC(CC)C1: [CH2-]C(=O)N1CCC(CC)C1, 34.3